Computed isomers (isolated molecules, 298.15 K)

C7H12N2OS (±0.9 kJ/mol)

| isomer | ΔH relative to the lowest isomer listed (kJ/mol) |
| --- | --- |
| C=C[C@H](NC(C)=O)S/C=C\N | 0.0 |
| C=C[C@H](NC(C)=O)S/C=C/N | 12.5 |

C13H17ClF2N4O3 (±1.4 kJ/mol)

| isomer | ΔH relative to the lowest isomer listed (kJ/mol) |
| --- | --- |
| CCO/N=C/N(C(=O)c1cnno1)[C@@]1(Cl)CC[C@H](C(F)F)CC1 | 0.0 |
| CCO/N=C\N(C(=O)c1cnno1)[C@@]1(Cl)CC[C@H](C(F)F)CC1 | 1.6 |
| CCO/N=C\N(C(=O)c1cnno1)[C@@]1(Cl)CC[C@@H](C(F)F)CC1 | 18.6 |
| CCO/N=C/N(C(=O)c1cnno1)[C@@]1(Cl)CC[C@@H](C(F)F)CC1 | 23.3 |

C8H16OS (±1.9 kJ/mol)

| isomer | ΔH relative to the lowest isomer listed (kJ/mol) |
| --- | --- |
| CCO[C@H]1CCCC[C@@H]1S | 0.0 |
| C[C@H](CCO)[C@H]1CCSC1 | 5.5 |
| CC(C)(C)[C@H]1C[C@@H](S)CO1 | 7.4 |
| CC(C)(C)[C@H]1CO[C@H](S)C1 | 10.1 |
| CS[C@]1(C(C)C)CCCO1 | 11.8 |
| CS[C@H]1CO[C@H](C(C)C)C1 | 21.8 |
| CC(C)(C)[C@H]1COCSC1 | 26.4 |
| CCO[C@H]1CCCCCS1 | 31.3 |